Electron affinities of radicals (calculated, isolated molecules, 298.15 K, ±0.5 kcal/mol):

| radical | anion | electron affinity (kcal/mol) |
| --- | --- | --- |
| [CH2]C(=O)N(C)Cc1ccc([N+](=O)[O-])cc1 | [CH2-]C(=O)N(C)Cc1ccc([N+](=O)[O-])cc1 | 48.8 |
| C=C[C](S)S(C)=O | C=C[C-](S)S(C)=O | 42.0 |
| C=CC([S])S(C)=O | C=CC([S-])S(C)=O | 67.9 |
| [CH2]S(=O)C(S)C=C | C=CC(S)S([CH2-])=O | 49.2 |
| COC(=O)N1C=C[N]C=C1 | COC(=O)N1C=C[N-]C=C1 | 26.0 |
| [C]#CCC(O)(C#N)CN | [C-]#CCC(O)(C#N)CN | 84.9 |
| C#CCC([O])(C#N)CN | C#CCC([O-])(C#N)CN | 72.7 |